# Electron affinities of radicals (calculated, gas phase, 298.15 K, ±0.5 kcal/mol)

radical: anion | electron affinity (kcal/mol)
[C]#Cc1ncccc1C(C)C: [C-]#Cc1ncccc1C(C)C | 77.8
[C]#Cc1ncccc1C(F)(F)F: [C-]#Cc1ncccc1C(F)(F)F | 84.5
[C]#Cc1ncccc1C(N)=O: [C-]#Cc1ncccc1C(N)=O | 92.1
C#Cc1ncccc1C([NH])=O: C#Cc1ncccc1C([NH-])=O | 73.6
[C]#Cc1ncccc1C=O: [C-]#Cc1ncccc1C=O | 87.9
[C]#Cc1ncccc1CC: [C-]#Cc1ncccc1CC | 78.2
[C]#Cc1ncccc1CN: [C-]#Cc1ncccc1CN | 82.4
C#Cc1ncccc1C[NH]: C#Cc1ncccc1C[NH-] | 29.7
[C]#Cc1ncccc1CO: [C-]#Cc1ncccc1CO | 80.6
C#Cc1ncccc1C[O]: C#Cc1ncccc1C[O-] | 55.5
[C]#Cc1ncccc1OC: [C-]#Cc1ncccc1OC | 77.1